# Computed bond strengths (isolated molecules, 298.15 K, from a machine-learned potential, ±2 kJ/mol)

## COP(=O)(OC)Oc1cccc(CS)c1

| bond | radicals formed | bond dissociation enthalpy (kJ/mol) |
| --- | --- | --- |
| C-O | methyl radical, [CH3] + COP([O])(=O)Oc1cccc(CS)c1 | 384 |
| O-P | methoxy radical, C[O] + CO[P](=O)Oc1cccc(CS)c1 | 471 |
| O-P | CO[P](=O)OC + [O]c1cccc(CS)c1 | 383 |
| C-O | COP([O])(=O)OC + SCc1c[c]ccc1 | 442 |
| C-C | COP(=O)(OC)Oc1c[c]ccc1 + [CH2]S | 405 |
| C-S | [CH2]c1cccc(OP(=O)(OC)OC)c1 + sulfanyl radical, [SH] | 263 |
| C-H | [CH2]OP(=O)(OC)Oc1cccc(CS)c1 + hydrogen atom, [H] | 419 |
| C-H | COP(=O)(OC)Oc1[c]ccc(CS)c1 + hydrogen atom, [H] | 483 |
| C-H | COP(=O)(OC)Oc1c[c]cc(CS)c1 + hydrogen atom, [H] | 472 |
| C-H | COP(=O)(OC)Oc1cc[c]c(CS)c1 + hydrogen atom, [H] | 476 |
| C-H | COP(=O)(OC)Oc1cccc([CH]S)c1 + hydrogen atom, [H] | 354 |
| S-H | COP(=O)(OC)Oc1cccc(C[S])c1 + hydrogen atom, [H] | 368 |
| C-H | COP(=O)(OC)Oc1[c]c(CS)ccc1 + hydrogen atom, [H] | 479 |

## CS(=O)(=O)C1CCCC1c1ccccc1

| bond | radicals formed | bond dissociation enthalpy (kJ/mol) |
| --- | --- | --- |
| C-S | methyl radical, [CH3] + O=[S](=O)C1CCCC1c1ccccc1 | 303 |
| C-S | C[S](=O)=O + [CH]1CCCC1c1ccccc1 | 300 |
| C-C | CS(=O)(=O)C1[CH]CCC1 + phenyl radical, [c]1ccccc1 | 422 |
| C-H | [CH2]S(=O)(=O)C1CCCC1c1ccccc1 + hydrogen atom, [H] | 437 |
| C-H | CS(=O)(=O)[C]1CCCC1c1ccccc1 + hydrogen atom, [H] | 403 |
| C-H | CS(=O)(=O)C1[CH]CCC1c1ccccc1 + hydrogen atom, [H] | 406 |
| C-H | CS(=O)(=O)C1C[CH]CC1c1ccccc1 + hydrogen atom, [H] | 407 |
| C-H | CS(=O)(=O)C1CC[CH]C1c1ccccc1 + hydrogen atom, [H] | 408 |
| C-H | CS(=O)(=O)C1CCC[C]1c1ccccc1 + hydrogen atom, [H] | 357 |
| C-H | CS(=O)(=O)C1CCCC1c1[c]cccc1 + hydrogen atom, [H] | 469 |
| C-H | CS(=O)(=O)C1CCCC1c1c[c]ccc1 + hydrogen atom, [H] | 472 |
| C-H | CS(=O)(=O)C1CCCC1c1cc[c]cc1 + hydrogen atom, [H] | 473 |

## CS(=O)(=O)C=CC[N+](=O)[O-]

| bond | radicals formed | bond dissociation enthalpy (kJ/mol) |
| --- | --- | --- |
| C-S | methyl radical, [CH3] + O=[N+]([O-])CC=C[S](=O)=O | 305 |
| C-S | C[S](=O)=O + [CH]=CC[N+](=O)[O-] | 333 |
| C-C | [CH]=CS(C)(=O)=O + [CH2][N+](=O)[O-] | 414 |
| C-H | [CH2]S(=O)(=O)C=CC[N+](=O)[O-] + hydrogen atom, [H] | 437 |
| C-H | CS(=O)(=O)[C]=CC[N+](=O)[O-] + hydrogen atom, [H] | 465 |
| C-H | CS(=O)(=O)C=[C]C[N+](=O)[O-] + hydrogen atom, [H] | 451 |
| C-H | CS(=O)(=O)C=C[CH][N+](=O)[O-] + hydrogen atom, [H] | 359 |
| C-N | [CH2]C=CS(C)(=O)=O + O=[N+][O-] | 182 |

## C=CC1CCN(S)C1

| bond | radicals formed | bond dissociation enthalpy (kJ/mol) |
| --- | --- | --- |
| C-C | vinyl radical, [CH]=C + SN1C[CH]CC1 | 411 |
| N-S | C=CC1CC[N]C1 + sulfanyl radical, [SH] | 248 |
| C-H | [CH]=CC1CCN(S)C1 + hydrogen atom, [H] | 466 |
| C-H | C=[C]C1CCN(S)C1 + hydrogen atom, [H] | 452 |
| C-H | C=C[C]1CCN(S)C1 + hydrogen atom, [H] | 344 |
| C-H | C=CC1[CH]CN(S)C1 + hydrogen atom, [H] | 409 |
| C-H | C=CC1C[CH]N(S)C1 + hydrogen atom, [H] | 383 |
| S-H | C=CC1CCN([S])C1 + hydrogen atom, [H] | 286 |
| C-H | C=CC1[CH]N(S)CC1 + hydrogen atom, [H] | 385 |